# Isomers (calculated, isolated molecules, 298.15 K)

## C11H18BN5O4S (±0.9 kcal/mol)

isomer: enthalpy above the lowest of these (kcal/mol)
- CC(C)c1[nH]c(B(O)O)c(Oc2ncns2)c1NNCCO: 0.0
- O=C(Cc1nnns1)[C@H]1[C@H](CO[C@@H]2CCCCN2)[N@]1B(O)O: 8.7
- NN[C@H]1OCS[C@@H]1/C=N/[C@H](N)c1ccc(NO)c(B(O)O)c1: 38.4

## C4H12OP2 (±0.3 kcal/mol)

- COC[P@H]P(C)C: 7.7
- CP(C)C[P@H]CO: 0.0

## C11H21NO6S (±0.3 kcal/mol)

- C=C[C@H](O)C[C@H](O)[C@@]1(NO)COCC[C@H]1S(C)(=O)=O: 2.4
- C=C[C@H](O)C[C@@H](O)[C@]1(NO)COCC[C@H]1S(C)(=O)=O: 0.9
- C=C[C@H](O)C[C@H](O)[C@@]1(NO)COCC[C@@H]1S(C)(=O)=O: 0.0
- C=C[C@H](O)C[C@H](O)[C@]1(NO)COCC[C@@H]1S(C)(=O)=O: 4.1

## C11H13NO2 (±0.2 kcal/mol)

- N[C@H]1C[C@@H](Cc2ccccc2)C(=O)O1: 0.0
- N[C@H]1C[C@H](Cc2ccccc2)C(=O)O1: 0.2

## C10H13NO (±0.2 kcal/mol)

- C/N=C\Cc1ccc(OC)cc1: 3.8
- C/N=C/Cc1ccc(OC)cc1: 0.0

## C8H10BF6NO5S2 (±0.3 kcal/mol)

- C[C@]1(/C=N/O)S[C@@H](OC(F)(F)F)S[C@H](B(O)O)[C@H]1OC(F)(F)F: 5.2
- C[C@]1(/C=N/O)S[C@@H](OC(F)(F)F)S[C@@H](B(O)O)[C@H]1OC(F)(F)F: 3.8
- C[C@]1(/C=N/O)S[C@@H](OC(F)(F)F)S[C@H](B(O)O)[C@@H]1OC(F)(F)F: 0.0
- C[C@]1(/C=N/O)S[C@@H](OC(F)(F)F)S[C@@H](B(O)O)[C@@H]1OC(F)(F)F: 1.6

## C5H9NO3S (±0.5 kcal/mol)

- CS(=O)(=O)C(=C=O)CCN: 31.5
- CS(=O)(=O)[N@]1C[C@H]1[C@H]1CO1: 61.5
- C#CCS(=O)(=O)NCOC: 61.8
- COCSC(=O)CC(N)=O: 0.0
- CC(=O)C[C@H](NS)C(=O)O: 0.3

## C17H18N2O2 (±0.9 kcal/mol)

- CN(c1ccc2c(c1)CCCC2)c1ccccc1[N+](=O)[O-]: 70.9
- O=C(N[C@H]1C[C@H]2CCCO[C@H]21)c1cc2ccccc2cn1: 10.5
- O=C(Nc1cccc(COc2ccccc2)c1)NC1CC1: 20.9
- O=C[C@H]1C[C@@H]2CCO[C@]2(Cc2cccc3ncncc23)C1: 11.9
- O=C(O[C@H]1CCCCc2nccnc2C1)c1ccccc1: 0.0
- CN[C@H](c1ccc(O)c2cnoc12)[C@H](C)c1ccccc1: 37.9
- CNc1ccc2c(C(N)=O)ccc(O[C@]34CC[C@H]3C4)c2c1: 36.7
- OC[C@]1(C#Cc2ccncc2Cc2ccc[nH]2)CCCO1: 56.7